Distorted molecules, calculated positions (Å) and forces (eV/Å, ±0.009). Atoms in the order of the SMILES, hydrogens last

O=C(O)[C@H](N[N+](=O)[O-])c1cccs1:

Energy above the relaxed shape: 6.040 eV

19
positions, forces
O -0.843 1.676 1.475 0.891 4.061 0.749
C -1.043 0.542 1.295 4.494 -0.717 -1.384
O -2.127 -0.030 1.398 -6.788 -1.287 2.182
C 0.011 -0.426 0.821 -1.090 -1.186 -1.909
N 1.334 0.030 1.126 2.563 2.095 -1.308
N 1.662 0.310 2.377 -3.771 -1.668 9.828
O 2.502 1.037 2.889 0.873 0.125 -3.711
O 0.864 -0.237 3.387 1.359 0.394 -4.597
C -0.161 -0.549 -0.787 2.220 -2.875 3.891
C -0.217 0.431 -1.729 -0.449 5.333 19.600
C -0.210 0.009 -2.798 -0.898 2.034 -23.241
C -0.253 -1.239 -3.017 2.280 -8.194 -4.262
S 0.173 -2.077 -1.644 -1.357 0.630 2.553
H -2.720 0.634 1.894 0.748 -1.417 -1.226
H -0.248 -1.387 1.346 0.859 0.785 -0.765
H 1.726 0.870 0.647 -0.747 -1.155 -0.563
H -0.467 1.318 -1.323 -0.303 3.469 0.539
H -0.239 0.737 -3.789 -0.120 -1.772 2.488
H -0.034 -1.838 -3.962 -0.765 1.344 1.138

N#Cc1ccc([C@H](Br)CCC2CC2)cc1:

Energy above the relaxed shape: 0.448 eV

29
positions, forces
N 2.717 1.057 5.992 -0.184 -0.215 -0.459
C 2.282 0.750 4.957 0.509 0.526 1.473
C 1.761 0.432 3.693 1.139 0.024 -1.492
C 0.427 0.177 3.516 -1.590 -0.208 1.897
C -0.082 -0.176 2.293 0.479 -0.133 -2.326
C 0.784 -0.246 1.145 -1.070 0.275 2.264
C 0.186 -0.563 -0.194 0.122 0.622 0.292
Br 0.976 -2.208 -0.856 0.044 -0.300 -0.153
C 0.404 0.563 -1.183 0.261 1.303 -0.058
C -0.272 0.388 -2.534 0.100 -0.124 -0.286
C -1.762 0.338 -2.417 -0.354 -0.540 -0.817
C -2.467 -0.953 -2.220 0.595 -2.527 0.514
C -2.583 -0.306 -3.538 0.996 0.451 -0.944
C 2.143 0.042 1.374 -0.450 -0.582 -3.054
C 2.644 0.385 2.579 -2.281 -0.373 1.659
H -0.238 0.201 4.419 0.664 0.042 -1.069
H -1.145 -0.365 2.152 0.254 -0.024 0.159
H -0.882 -0.745 -0.103 0.095 -0.220 0.119
H 1.477 0.722 -1.321 -0.016 -0.134 -0.020
H 0.043 1.535 -0.734 0.150 -1.028 -0.174
H 0.092 -0.525 -3.026 -0.095 0.139 0.140
H 0.000 1.218 -3.197 0.086 -0.050 0.193
H -2.230 1.171 -1.958 -0.226 0.729 0.357
H -1.838 -1.902 -2.196 -0.875 1.390 0.132
H -3.367 -1.008 -1.617 0.213 0.084 0.052
H -1.992 -0.702 -4.387 -0.546 0.214 0.695
H -3.517 0.152 -3.806 -0.124 0.091 -0.059
H 2.782 -0.036 0.475 -0.095 0.089 0.773
H 3.647 0.513 2.747 2.200 0.477 0.191

C=CS(=O)(=O)CCC(=O)O:

Energy above the relaxed shape: 3.897 eV

18
positions, forces
C 0.587 -3.293 1.058 -0.926 5.216 0.270
C 1.251 -2.057 0.850 -5.049 -6.821 1.752
S 0.475 -0.702 1.271 -11.135 0.040 -2.618
O -0.944 -1.040 1.848 5.045 1.133 -1.519
O 1.349 0.155 1.877 3.368 3.336 2.867
C 0.059 0.079 -0.445 4.806 5.681 5.282
C -0.649 1.530 -0.229 6.360 -2.177 4.770
C -0.719 2.245 -1.392 -2.070 0.289 -10.461
O -0.509 1.750 -2.611 -0.106 2.089 5.540
O -1.364 3.429 -1.325 0.267 1.213 -2.370
H -0.493 -3.349 1.413 1.763 0.476 -0.401
H 1.070 -4.158 0.875 1.567 -2.694 -0.686
H 2.145 -1.898 0.485 4.563 0.205 -1.713
H -0.539 -0.379 -1.009 -4.716 -4.591 -4.061
H 1.007 0.256 -0.981 -0.266 -0.210 0.383
H -1.509 1.363 0.308 -2.192 0.141 0.997
H 0.110 2.184 0.481 -1.916 -1.562 -1.293
H -1.478 3.821 -2.313 0.635 -1.762 3.260

O=C=C(COC(F)(F)F)c1cccs1:

Energy above the relaxed shape: 7.238 eV

19
positions, forces
O -2.229 2.394 1.166 2.295 0.193 1.030
C -1.230 1.729 1.095 -12.500 11.292 2.727
C -0.649 0.803 0.736 12.796 -13.640 -5.998
C 0.984 0.915 0.936 -3.760 1.473 2.508
O 1.599 1.270 -0.268 4.040 -1.437 -0.004
C 3.012 1.018 -0.113 2.283 3.719 -0.407
F 3.580 1.773 0.908 -1.711 -0.749 -0.461
F 3.470 -0.205 0.157 -1.540 0.558 -1.116
F 3.729 1.589 -1.200 -2.425 -2.135 1.386
C -1.025 -0.429 -0.149 3.414 3.735 0.377
C -2.157 -1.113 -0.015 -1.180 8.080 12.027
C -2.399 -1.959 -0.817 -1.930 -15.251 -16.094
C -1.299 -2.160 -1.937 -1.352 7.700 10.672
S -0.039 -0.951 -1.583 -2.948 -0.795 1.186
H 1.287 -0.036 1.360 0.395 -0.026 -0.151
H 1.039 1.766 1.714 0.683 -1.368 -1.133
H -2.843 -1.048 0.920 1.359 0.617 -1.574
H -3.279 -2.890 -1.109 2.331 3.364 1.791
H -1.380 -2.736 -2.657 -0.249 -5.329 -6.763

C=C(C)/C=C/[C@H](C=O)OC(F)(F)F:

Energy above the relaxed shape: 0.716 eV

22
positions, forces
C 2.292 -2.092 1.225 0.017 -0.004 0.014
C 1.303 -1.855 0.353 -0.025 0.021 -0.015
C 0.893 -2.865 -0.676 0.008 -0.005 -0.009
C 0.600 -0.575 0.403 -0.024 -0.002 -0.012
C -0.395 -0.231 -0.423 -0.006 -0.005 0.013
C -1.100 1.089 -0.400 0.142 0.131 0.152
C -0.801 1.797 -1.716 -0.023 -0.008 -0.027
O -1.406 1.552 -2.726 -0.001 0.006 -0.003
O -0.605 1.866 0.697 0.986 -0.392 -0.573
C -1.430 2.833 1.122 6.659 2.812 -2.944
F -2.434 2.409 1.560 -9.073 -3.934 3.979
F -1.768 3.680 0.141 0.398 0.761 -0.873
F -0.817 3.513 2.070 0.979 0.666 0.326
H 2.837 -3.025 1.216 0.004 -0.009 0.003
H 2.574 -1.353 1.962 0.002 0.001 0.003
H 1.506 -3.759 -0.602 -0.002 -0.002 0.004
H 0.997 -2.460 -1.684 0.000 -0.001 0.004
H -0.152 -3.151 -0.547 0.003 -0.001 -0.003
H 0.913 0.122 1.170 0.002 0.009 -0.001
H -0.732 -0.893 -1.209 -0.002 -0.011 -0.010
H -2.178 0.949 -0.313 -0.037 -0.026 -0.038
H 0.040 2.510 -1.679 -0.006 -0.008 0.011

C[S@](=O)C[C@H](Cl)CCl:

Energy above the relaxed shape: 1.945 eV

16
positions, forces
C -0.638 -2.471 -0.765 0.350 4.126 -3.647
S -0.685 -0.507 -0.930 -3.874 -3.681 2.007
O -0.121 -0.186 -2.189 2.087 1.132 -3.062
C 0.419 -0.317 0.372 3.668 -0.289 0.383
C 0.828 1.178 0.368 3.236 -2.083 -0.026
Cl 2.143 1.371 1.579 0.022 0.096 0.249
C -0.225 2.067 0.568 -5.353 1.155 0.893
Cl -1.222 1.839 2.173 0.765 -0.208 -1.539
H -0.971 -2.611 0.137 -1.180 -1.124 5.353
H 0.362 -2.664 -0.993 1.231 -0.809 -0.316
H -1.399 -2.798 -1.405 -0.530 -0.621 -1.441
H -0.011 -0.718 1.321 0.181 0.770 -0.691
H 1.406 -0.915 0.156 -1.750 0.962 0.377
H 1.348 1.496 -0.565 -0.600 -0.724 0.307
H -0.925 2.160 -0.287 -0.212 -1.509 0.383
H -0.132 3.079 0.598 1.960 2.808 0.771